# Calculated tautomers (gas phase, 298.15 K, ±0.3 to 0.8 kcal/mol)

{"tautomer_a": "C=C(C)C1NC1=[N+]([O-])O", "tautomer_b": "C=C(C)C1NC1[N+](=O)[O-]", "delta_h_a_to_b_kcal_per_mol": -32.0, "delta_g_a_to_b_kcal_per_mol": -31.2, "b_at_equilibrium": ">99"}
{"tautomer_a": "CCC(CSC)=C(O)O", "tautomer_b": "CCC(CSC)C(=O)O", "delta_h_a_to_b_kcal_per_mol": -21.2, "delta_g_a_to_b_kcal_per_mol": -21.4, "b_at_equilibrium": ">99"}
{"tautomer_a": "NCOC(=O)C1(N)C(N=C(O)CO)CCNC1Cl", "tautomer_b": "NCOC(=O)C1(N)C(Cl)NCCC1NC(=O)CO", "delta_h_a_to_b_kcal_per_mol": -16.2, "delta_g_a_to_b_kcal_per_mol": -16.9, "b_at_equilibrium": ">99"}
{"tautomer_a": "NCOC(=O)C1(N)C(Cl)NCCC1NC(O)C=O", "tautomer_b": "NCOC(=O)C1(N)C(Cl)NCCC1NC(=O)CO", "delta_h_a_to_b_kcal_per_mol": -24.7, "delta_g_a_to_b_kcal_per_mol": -25.7, "b_at_equilibrium": ">99"}
{"tautomer_a": "NCOC(=O)C1(N)C(Cl)NCCC1NC(O)=CO", "tautomer_b": "NCOC(=O)C1(N)C(Cl)NCCC1NC(=O)CO", "delta_h_a_to_b_kcal_per_mol": -27.0, "delta_g_a_to_b_kcal_per_mol": -27.0, "b_at_equilibrium": ">99"}
{"tautomer_a": "O=C1C=CC(O)=CC1=Cc1ccccc1", "tautomer_b": "O=C1C=CC(=O)C(Cc2ccccc2)=C1", "delta_h_a_to_b_kcal_per_mol": -5.9, "delta_g_a_to_b_kcal_per_mol": -6.0, "b_at_equilibrium": ">99"}
{"tautomer_a": "O=C1C=CC(=O)C(=Cc2ccccc2)C1", "tautomer_b": "O=C1C=CC(=O)C(Cc2ccccc2)=C1", "delta_h_a_to_b_kcal_per_mol": -3.4, "delta_g_a_to_b_kcal_per_mol": -3.5, "b_at_equilibrium": ">99"}
{"tautomer_a": "COC=C(O)OC(C)CF", "tautomer_b": "COCC(=O)OC(C)CF", "delta_h_a_to_b_kcal_per_mol": -24.7, "delta_g_a_to_b_kcal_per_mol": -24.4, "b_at_equilibrium": ">99"}
{"tautomer_a": "N=C(O)C1C=COC1", "tautomer_b": "NC(=O)C1C=COC1", "delta_h_a_to_b_kcal_per_mol": -11.4, "delta_g_a_to_b_kcal_per_mol": -11.8, "b_at_equilibrium": ">99"}
{"tautomer_a": "NC(O)=C1C=COC1", "tautomer_b": "NC(=O)C1C=COC1", "delta_h_a_to_b_kcal_per_mol": -20.0, "delta_g_a_to_b_kcal_per_mol": -20.0, "b_at_equilibrium": ">99"}
{"tautomer_a": "C=Cc1cccc(N=C(O)C=CO)c1", "tautomer_b": "C=Cc1cccc(NC(=O)CC=O)c1", "delta_h_a_to_b_kcal_per_mol": -8.9, "delta_g_a_to_b_kcal_per_mol": -10.0, "b_at_equilibrium": ">99"}
{"tautomer_a": "C=Cc1cccc(NC(=O)C=CO)c1", "tautomer_b": "C=Cc1cccc(NC(=O)CC=O)c1", "delta_h_a_to_b_kcal_per_mol": 0.1, "delta_g_a_to_b_kcal_per_mol": -0.8, "b_at_equilibrium": 78}
{"tautomer_a": "C=Cc1cccc(NC(O)=CC=O)c1", "tautomer_b": "C=Cc1cccc(NC(=O)CC=O)c1", "delta_h_a_to_b_kcal_per_mol": -4.4, "delta_g_a_to_b_kcal_per_mol": -5.5, "b_at_equilibrium": ">99"}
{"tautomer_a": "C=Cc1cccc(N=C(O)CC=O)c1", "tautomer_b": "C=Cc1cccc(NC(=O)CC=O)c1", "delta_h_a_to_b_kcal_per_mol": -13.0, "delta_g_a_to_b_kcal_per_mol": -13.0, "b_at_equilibrium": ">99"}
{"tautomer_a": "OCc1ccc[nH]c1=S", "tautomer_b": "OCc1cccnc1S", "delta_h_a_to_b_kcal_per_mol": 2.3, "delta_g_a_to_b_kcal_per_mol": 1.2, "b_at_equilibrium": 12}
{"tautomer_a": "CS(=O)CN=O", "tautomer_b": "CS(=O)C=NO", "delta_h_a_to_b_kcal_per_mol": -14.1, "delta_g_a_to_b_kcal_per_mol": -13.4, "b_at_equilibrium": ">99"}
{"tautomer_a": "COc1nccc(C(=N)O)n1", "tautomer_b": "COc1nccc(C(N)=O)n1", "delta_h_a_to_b_kcal_per_mol": -13.6, "delta_g_a_to_b_kcal_per_mol": -13.8, "b_at_equilibrium": ">99"}
{"tautomer_a": "C=C(O)c1coc(CO)n1", "tautomer_b": "CC(=O)c1coc(CO)n1", "delta_h_a_to_b_kcal_per_mol": -10.8, "delta_g_a_to_b_kcal_per_mol": -11.5, "b_at_equilibrium": ">99"}
{"tautomer_a": "CSc1cc(CN)[nH]n1", "tautomer_b": "CSc1cc(CN)n[nH]1", "delta_h_a_to_b_kcal_per_mol": 1.8, "delta_g_a_to_b_kcal_per_mol": 1.3, "b_at_equilibrium": 10}